**Bonds broken and formed (computed, isolated molecules, 298.15 K, bond dissociation enthalpies in kJ/mol, machine-learned potential, ±2 kJ/mol)**

N#Cc1ccc(CC(=N)N)cc1 + CCl (chloromethane) → CN=C(N)Cc1ccc(C#N)cc1 + Cl (hydrogen chloride)
Broken: N-H in N#Cc1ccc(CC(=N)N)cc1 402, C-Cl in CCl (chloromethane) 350
Formed: N-C in CN=C(N)Cc1ccc(C#N)cc1 329, H-Cl in Cl (hydrogen chloride) 431
ΔH = 752 - 760 = -8 kJ/mol

O=CN1CCC(C(F)(F)F)CC1 + CCl (chloromethane) → C (methane) + O=CN1CCC(Cl)(C(F)(F)F)CC1
Broken: H-C in O=CN1CCC(C(F)(F)F)CC1 418, C-Cl in CCl (chloromethane) 350
Formed: H-C in C (methane) 438, C-Cl in O=CN1CCC(Cl)(C(F)(F)F)CC1 345
ΔH = 768 - 783 = -15 kJ/mol

Brc1ccc(C2CC2)cc1 + OO (hydrogen peroxide) → OC1CC1 (hydroxycyclopropane) + Oc1ccc(Br)cc1
Broken: C-C in Brc1ccc(C2CC2)cc1 474, O-O in OO (hydrogen peroxide) 210
Formed: C-O in OC1CC1 (hydroxycyclopropane) 430, C-O in Oc1ccc(Br)cc1 467
ΔH = 684 - 897 = -213 kJ/mol